Geometry, computed (isolated molecules, Å, at the energy minimum):

43
C19H20FNO2
C -2.56 0.36 0.32
H -1.96 0.19 2.37
C 0.82 0.95 -0.57
C -1.11 -0.30 -1.40
H 2.30 -1.62 3.42
N -3.02 -1.50 -2.17
H -4.62 -2.53 -2.91
C -2.84 0.03 1.76
C 2.42 -0.55 3.25
C 3.46 1.17 1.76
H -3.43 0.18 -0.31
H 1.70 2.09 3.68
H -2.23 1.40 0.21
C 0.49 0.54 -2.99
C -3.71 -2.00 -3.17
O -1.49 -0.50 -0.11
C -3.33 -1.89 -4.53
H -3.15 -1.01 1.85
C -1.87 -0.84 -2.47
H 0.52 -0.34 2.25
H 2.82 -0.78 1.16
C 1.42 1.40 0.38
H 3.98 1.62 2.61
H 4.53 -1.78 2.36
H 4.08 1.31 0.88
F 1.63 1.20 -3.20
C -0.20 0.04 -4.05
H 0.25 2.09 2.68
C 1.22 1.61 2.82
C 1.06 0.12 3.09
H -3.65 0.66 2.13
H 2.27 2.94 1.49
H 0.45 -0.04 3.98
C 0.07 0.40 -1.65
H 2.94 -0.14 4.12
C 2.10 1.86 1.59
H 0.17 0.17 -5.05
H -3.95 -2.33 -5.30
O 4.60 -0.84 2.21
H -1.86 -1.11 -5.87
C -2.18 -1.22 -4.84
C 3.29 -0.32 2.03
C -1.41 -0.66 -3.80
SMILES: CCOc1c(C#C[C@H]2CCC[C@H](O)C2)c(F)cc2cccnc12

20
C6H9NO2S2
C -0.80 -0.17 -0.03
O 2.69 0.26 -0.70
C 2.37 1.19 2.30
H -3.73 -0.29 -0.53
H -1.43 -0.42 0.83
H 1.53 -1.94 -1.57
H -3.81 0.41 -2.15
O -1.01 -2.40 -1.02
C 1.56 -0.11 -0.52
H 0.47 1.63 0.16
S -1.73 0.87 -1.18
H -2.92 -1.10 -1.89
N 1.00 -1.27 -1.03
H 2.65 1.07 3.34
C -0.34 -1.43 -0.74
H 3.15 0.81 1.66
C -3.19 -0.15 -1.46
H 2.19 2.24 2.09
S 0.85 0.24 2.09
C 0.50 0.55 0.34
SMILES: CS[C@H]1C(=O)NC(=O)[C@@H]1SC

14
C5H8S
H -0.74 -2.33 0.93
H -0.77 2.06 0.69
C 0.65 -0.21 0.14
H 1.99 0.93 -1.21
C -1.19 1.17 1.12
H -2.10 1.25 1.70
H 0.26 1.49 -1.24
S -1.17 -1.43 1.82
H 1.21 -1.44 -1.64
C 0.49 -0.72 -1.28
H -0.52 -0.84 -1.64
C 0.96 0.69 -1.02
C -0.57 -0.01 0.96
H 1.49 -0.61 0.68
SMILES: C=C(S)C1CC1

20
C7H10O2S
C -1.22 0.34 -0.57
S -3.18 -0.92 -1.99
H -2.77 1.34 -1.62
H -0.54 0.31 -1.41
O 0.88 -0.14 2.27
H -1.50 0.25 1.51
C 2.83 -0.95 0.30
H 3.11 0.83 1.57
C 0.62 0.03 1.09
H 3.26 -1.40 -0.58
H -4.36 0.55 -0.05
H 3.65 1.06 -0.17
C 3.06 0.50 0.54
C -0.79 0.22 0.69
H 2.73 -1.58 1.17
O -3.44 0.64 0.20
C 1.70 0.03 0.07
C -2.66 0.49 -0.95
H 1.43 0.25 -0.95
H -2.81 -1.86 -1.11
SMILES: O=C(/C=C/[C@H](O)S)C1CC1

23
C12H8N2O
N -3.09 -3.65 -1.61
C 1.13 2.20 -1.22
C -1.38 -1.98 -0.63
H -0.99 -1.24 -1.31
H -1.43 1.11 0.72
H 2.97 1.15 -1.55
C -0.46 -0.61 2.63
H -1.42 -2.78 1.31
C 2.01 1.14 -1.05
C 1.66 0.07 -0.24
C -0.99 -2.03 0.65
C -0.11 2.20 -0.58
C 0.02 -1.12 1.27
H 2.34 -0.75 -0.11
O -1.53 -0.87 3.10
H -0.79 3.02 -0.71
C 0.42 0.05 0.41
H 0.26 0.04 3.15
C 1.49 3.31 -2.06
H 0.92 -1.70 1.49
C -2.33 -2.91 -1.16
C -0.46 1.12 0.23
N 1.78 4.20 -2.74
SMILES: N#C/C=C/[C@H](C=O)c1ccc(C#N)cc1

23
C12H8N2O
N 1.88 0.22 3.42
H -0.58 -0.98 -3.24
C -0.18 -1.22 2.82
H -0.30 -2.17 3.31
H -1.91 -1.41 1.66
H 2.89 0.82 -1.50
H -0.37 1.22 1.78
C -2.28 1.13 0.87
C -0.80 -0.30 -1.22
N 2.53 -0.49 -4.70
C -0.18 0.32 -0.13
C 1.95 -0.32 -3.72
C 1.86 0.51 -1.42
C -1.06 -0.79 1.91
H -1.83 -0.61 -1.14
C -0.10 -0.51 -2.40
H 1.64 1.19 0.61
C 1.15 0.72 -0.24
O -3.33 0.56 1.02
H -2.23 2.15 0.46
C 1.23 -0.10 -2.50
C -0.93 0.51 1.17
C 0.96 -0.44 3.17
SMILES: N#C/C=C\[C@H](C=O)c1ccc(C#N)cc1